# Enthalpies of homolysis of O=C1CC(F)CN1Cc1ccccc1 (calculated, gas phase, 298.15 K, from a machine-learned potential, ±2 kJ/mol)

| bond | radicals formed | enthalpy of homolysis (kJ/mol) |
| --- | --- | --- |
| C-N | O=C1CC(F)C[N]1 + [CH2]c1ccccc1 | 352 |
| C-H | O=C1CC(F)CN1[CH]c1ccccc1 + [H] | 364 |
| C-H | O=C1CC(F)[CH]N1Cc1ccccc1 + [H] | 386 |
| C-C | [CH2]N1CC(F)CC1=O + [c]1ccccc1 | 404 |
| C-H | O=C1[CH]C(F)CN1Cc1ccccc1 + [H] | 410 |
| C-H | O=C1C[C](F)CN1Cc1ccccc1 + [H] | 419 |
| C-F | O=C1C[CH]CN1Cc1ccccc1 + [F] | 470 |
| C-H | O=C1CC(F)CN1Cc1[c]cccc1 + [H] | 471 |
| C-H | O=C1CC(F)CN1Cc1c[c]ccc1 + [H] | 471 |
| C-H | O=C1CC(F)CN1Cc1cc[c]cc1 + [H] | 472 |